Enthalpies of isomers, calculated (isolated molecules, 298.15 K)

C13H20F2N2O4S (±0.3 kcal/mol)

{"isomer": "CC(=O)NC(=O)[C@H]1CC[C@]2(O)CS[C@H](OCC(F)F)N[C@H]2C1", "delta_h_relative_to_the_lowest_isomer_listed_kcal_per_mol": 0.0}
{"isomer": "CC(=O)NC(=O)[C@H]1CC[C@@]2(O)CS[C@H](OCC(F)F)N[C@@H]2C1", "delta_h_relative_to_the_lowest_isomer_listed_kcal_per_mol": 3.2}
{"isomer": "CC(=O)NC(=O)[C@H]1CC[C@@]2(O)CS[C@@H](OCC(F)F)N[C@H]2C1", "delta_h_relative_to_the_lowest_isomer_listed_kcal_per_mol": 7.3}
{"isomer": "CC(=O)NC(=O)[C@H]1CC[C@]2(O)CS[C@@H](OCC(F)F)N[C@@H]2C1", "delta_h_relative_to_the_lowest_isomer_listed_kcal_per_mol": 8.1}

C8H14N2O (±0.2 kcal/mol)

{"isomer": "NC[C@H]1C=CCC[C@@H]1C(N)=O", "delta_h_relative_to_the_lowest_isomer_listed_kcal_per_mol": 0.0}
{"isomer": "NC[C@H]1C=CCC[C@H]1C(N)=O", "delta_h_relative_to_the_lowest_isomer_listed_kcal_per_mol": 1.8}

C9H12O5 (±0.2 kcal/mol)

{"isomer": "C=C[C@H](O/C=C/C(=O)OC)C(=O)OC", "delta_h_relative_to_the_lowest_isomer_listed_kcal_per_mol": 0.0}
{"isomer": "C=C[C@H](O/C=C\\C(=O)OC)C(=O)OC", "delta_h_relative_to_the_lowest_isomer_listed_kcal_per_mol": 3.6}

C11H12F2N2O5S (±0.3 kcal/mol)

{"isomer": "C/C(=C\\C(F)F)c1nc(COC=O)cc(O)c1S(N)(=O)=O", "delta_h_relative_to_the_lowest_isomer_listed_kcal_per_mol": 0.0}
{"isomer": "C/C(=C/C(F)F)c1nc(COC=O)cc(O)c1S(N)(=O)=O", "delta_h_relative_to_the_lowest_isomer_listed_kcal_per_mol": 0.3}

C9H17N5S (±0.2 kcal/mol)

{"isomer": "CN[C@]1([C@H](Nc2ccn[nH]2)SC)C[C@H]1N", "delta_h_relative_to_the_lowest_isomer_listed_kcal_per_mol": 0.0}
{"isomer": "CN[C@]1([C@@H](Nc2ccn[nH]2)SC)C[C@H]1N", "delta_h_relative_to_the_lowest_isomer_listed_kcal_per_mol": 0.4}
{"isomer": "CN[C@]1([C@@H](Nc2ccn[nH]2)SC)C[C@@H]1N", "delta_h_relative_to_the_lowest_isomer_listed_kcal_per_mol": 0.9}
{"isomer": "CN[C@]1([C@H](Nc2ccn[nH]2)SC)C[C@@H]1N", "delta_h_relative_to_the_lowest_isomer_listed_kcal_per_mol": 1.2}

C5H8ClNO (±0.18 kcal/mol)

{"isomer": "NCC(=O)/C=C/CCl", "delta_h_relative_to_the_lowest_isomer_listed_kcal_per_mol": 0.0}
{"isomer": "NCC(=O)/C=C\\CCl", "delta_h_relative_to_the_lowest_isomer_listed_kcal_per_mol": 1.2}

C12H14O2S (±0.7 kcal/mol)

{"isomer": "Cc1ccc(CSC(=O)C[C@H]2CO2)cc1", "delta_h_relative_to_the_lowest_isomer_listed_kcal_per_mol": 0.0}
{"isomer": "C=Cc1cccc(/C=C/CS(C)(=O)=O)c1", "delta_h_relative_to_the_lowest_isomer_listed_kcal_per_mol": 2.4}
{"isomer": "C=CC[C@H](C=C)OC(=O)Cc1cccs1", "delta_h_relative_to_the_lowest_isomer_listed_kcal_per_mol": 2.5}
{"isomer": "C=C[C@H](Oc1ccccc1)S/C=C/OC", "delta_h_relative_to_the_lowest_isomer_listed_kcal_per_mol": 26.9}

C8H14S2 (±0.2 kcal/mol)

{"isomer": "C1CSC[C@H]2CCS[C@@H]2C1", "delta_h_relative_to_the_lowest_isomer_listed_kcal_per_mol": 0.0}
{"isomer": "C1CSC[C@H]2CCS[C@H]2C1", "delta_h_relative_to_the_lowest_isomer_listed_kcal_per_mol": 1.5}